Electron affinities of radicals (computed, isolated molecules, 298.15 K, machine-learned potential, ±3 kJ/mol)

| radical | anion | electron affinity (kJ/mol) |
| --- | --- | --- |
| CN(C([N]Cc1conn1)P(C)C)C1(CF)CCCCC1 | CN(C([N-]Cc1conn1)P(C)C)C1(CF)CCCCC1 | 182.8 |